# Proton affinities (computed, gas phase, 298.15 K, machine-learned potential, ±0.5 kcal/mol)

## CC1(C(=O)O)CCOC1

ion formed: atom; proton affinity (kcal/mol)
- CC1(C(=O)O)CC[OH+]C1: O; 205.0
- CC1(C(O)=[OH+])CCOC1: O; 204.7

## CC1(C(=O)O)CSCN1

- CC1(C(=O)O)CSC[NH2+]1: N; 219.7
- CC1(C(=O)O)C[SH+]CN1: S; 204.5

## CC1(C(F)(F)F)C(NO)CCCC1(Cl)Br

- CC1(C(F)(F)F)C([NH2+]O)CCCC1(Cl)Br: N; 211.4
- CC1(C(F)(F)F)C(N[OH2+])CCCC1(Cl)Br: O; 183.9

## CC1(C(F)(F)NNCCO)CCC1C(N)=O

- CC1(C(F)(F)N[NH2+]CCO)CCC1C(N)=O: N; 233.8
- CC1(C(F)(F)[NH2+]NCCO)CCC1C(N)=O: N; 231.7
- CC1(C(F)(F)NNCCO)CCC1C(N)=[OH+]: O; 229.4
- CC1(C(F)(F)NNCC[OH2+])CCC1C(N)=O: O; 220.4

## CC1(C(N)=O)CCCC2CC21N

- CC1(C(N)=O)CCCC2CC21[NH3+]: N; 232.7
- CC1(C(N)=[OH+])CCCC2CC21N: O; 229.5